Electron affinities of radicals, calculated (isolated molecules, 298.15 K, ±0.02 eV):

radical: anion; electron affinity (eV)
[NH]CNC(=O)CC1CC1: [NH-]CNC(=O)CC1CC1; 1.449
NCNC(=O)[CH]C1CC1: NCNC(=O)[CH-]C1CC1; 1.459
N=C(N)[CH]C(N)=O: N=C(N)[CH-]C(N)=O; 2.119
N#CCCC(=O)N[O]: N#CCCC(=O)N[O-]; 2.151
N#C[CH]CC(=O)NO: N#C[CH-]CC(=O)NO; 2.192
N#CC[CH]C(=O)NO: N#CC[CH-]C(=O)NO; 2.524
[NH]C(=N)CC(N)=O: N=C([NH-])CC(N)=O; 2.734
NC[N]C(=O)CC1CC1: NC[N-]C(=O)CC1CC1; 2.840
N#CCCC(=O)[N]O: N#CCCC(=O)[N-]O; 2.913
[NH]C(=O)CC(=N)N: N=C(N)CC([NH-])=O; 3.431